# Proton affinities, calculated (gas phase, 298.15 K, machine-learned potential, ±0.5 kcal/mol)

## C=Cc1cc(C(C)(C)C)no1

ion formed: atom; proton affinity (kcal/mol)
C=Cc1cc(C(C)(C)C)[nH+]o1: N; 217.2

## O=C(Cc1ccc(Cl)cc1)C(=O)C[N+](=O)[O-]

O=C(C[N+](=O)[O-])C(=[OH+])Cc1ccc(Cl)cc1: O; 189.2
O=C(Cc1ccc(Cl)cc1)C(=[OH+])C[N+](=O)[O-]: O; 182.8

## CCCC(O)CCO

CCCC([OH2+])CCO: O; 209.1

## Fc1ccc(C2CCO2)cc1

Fc1ccc(C2CC[OH+]2)cc1: O; 201.6

## O=CC(O)C(=O)CO

O=CC(O)C(=[OH+])CO: O; 191.4
O=C(CO)C(O)C=[OH+]: O; 191.0
O=CC([OH2+])C(=O)CO: O; 189.6
O=CC(O)C(=O)C[OH2+]: O; 185.9

## COC(CP(C)C)(OC)C(F)F

COC(C[PH+](C)C)(OC)C(F)F: P; 233.5
COC(CP(C)C)([OH+]C)C(F)F: O; 203.3

## Nc1cc(S)[nH]n1

Nc1cc(S)[nH][nH+]1: N; 219.9
[NH3+]c1cc(S)[nH]n1: N; 208.8
Nc1cc([SH2+])[nH]n1: S; 179.6

## O=Cc1cc(Cl)[nH]n1

O=Cc1cc(Cl)[nH][nH+]1: N; 203.0
[OH+]=Cc1cc(Cl)[nH]n1: O; 197.1

## COCC=CC(=O)OCc1ccc([N+](=O)[O-])cc1

COCC=CC(=[OH+])OCc1ccc([N+](=O)[O-])cc1: O; 202.6
COCC=CC(=O)[OH+]Cc1ccc([N+](=O)[O-])cc1: O; 182.8

## COCNC(=O)CCN

COCNC(=O)CC[NH3+]: N; 228.8
COCNC(=[OH+])CCN: O; 227.0